# Effects of one substituent, computed (isolated molecules, 298.15 K, ±2 kJ/mol)

## Bond dissociation enthalpy

substituent	molecule	product	bond dissociation enthalpy (kJ/mol)
acetamido	CC(=O)NCCCCCC(C)(C)C	CC(=O)NCCCC[CH]C(C)(C)C + [H]	412.7
ethyl	CCCCCCCC(C)(C)C	CCCCCC[CH]C(C)(C)C + [H]	413.5
amino	CC(C)(C)CCCCCN	CC(C)(C)[CH]CCCCN + [H]	415.2
benzyl	CC(C)(C)CCCCCCc1ccccc1	CC(C)(C)[CH]CCCCCc1ccccc1 + [H]	415.3
methoxy	COCCCCCC(C)(C)C	COCCCC[CH]C(C)(C)C + [H]	415.7
isopropyl	CC(C)CCCCCC(C)(C)C	CC(C)CCCC[CH]C(C)(C)C + [H]	415.8
mercapto	CC(C)(C)CCCCCS	CC(C)(C)[CH]CCCCS + [H]	416.0
methoxycarbonyl	COC(=O)CCCCCC(C)(C)C	COC(=O)CCCC[CH]C(C)(C)C + [H]	416.0

substituent	molecule	product	bond dissociation enthalpy (kJ/mol)
ethynyl	C#CCC(=O)CCc1ccccc1	C#CCC(=O)[CH]Cc1ccccc1 + [H]	382.5
formyl	O=CCC(=O)CCc1ccccc1	O=CCC(=O)[CH]Cc1ccccc1 + [H]	382.5
tert-butyl	CC(C)(C)CC(=O)CCc1ccccc1	CC(C)(C)CC(=O)[CH]Cc1ccccc1 + [H]	383.9
carbamoyl	NC(=O)CC(=O)CCc1ccccc1	NC(=O)CC(=O)[CH]Cc1ccccc1 + [H]	384.6
methoxy	COCC(=O)CCc1ccccc1	COCC(=O)[CH]Cc1ccccc1 + [H]	384.7
methylsulfonyl	CS(=O)(=O)CC(=O)CCc1ccccc1	CS(=O)(=O)CC(=O)[CH]Cc1ccccc1 + [H]	386.0
hydroxymethyl	O=C(CCO)CCc1ccccc1	O=C([CH]Cc1ccccc1)CCO + [H]	386.7
carboxy	O=C(O)CC(=O)CCc1ccccc1	O=C(O)CC(=O)[CH]Cc1ccccc1 + [H]	387.1

## Proton affinity

substituent	molecule	product	proton affinity (kJ/mol)
formyl	O=Cc1cc(Cl)n[nH]1	O=Cc1cc(Cl)[nH+][nH]1	843.8
fluoro	Fc1cc(Cl)n[nH]1	Fc1cc(Cl)[nH+][nH]1	850.9
difluoromethyl	FC(F)c1cc(Cl)n[nH]1	FC(F)c1cc(Cl)[nH+][nH]1	851.3
acetyl	CC(=O)c1cc(Cl)n[nH]1	CC(=O)c1cc(Cl)[nH+][nH]1	860.1
ethynyl	C#Cc1cc(Cl)n[nH]1	C#Cc1cc(Cl)[nH+][nH]1	867.1
H	Clc1cc[nH]n1	Clc1cc[nH][nH+]1	870.2
methyl	Cc1cc(Cl)n[nH]1	Cc1cc(Cl)[nH+][nH]1	891.3
hydroxymethyl	OCc1cc(Cl)n[nH]1	OCc1cc(Cl)[nH+][nH]1	900.6